Bonds broken and formed (computed, isolated molecules, 298.15 K, bond dissociation enthalpies in kJ/mol, ±2 kJ/mol)

C#CCNCC1CC1 + chloromethane (CCl) -> methane (C) + C#CCNCC1(Cl)CC1
Broken: H-C in C#CCNCC1CC1 450, C-Cl in chloromethane (CCl) 350
Formed: H-C in methane (C) 438, C-Cl in C#CCNCC1(Cl)CC1 387
ΔH = 800 - 825 = -25 kJ/mol